# Bird cut from table salt, Na16Cl16, heated, 1.5 ps at each temperature, calculated

| temperature (K) | bonds left from before heating | pieces | outcome |
| --- | --- | --- | --- |
| 300 | 98% | 1 | bends but holds |
| 700 | 91% | 1 | bends but holds |
| 1100 | 75% | 1 | rearranges |
| 1600 | 59% | 1 | loses its order |
| 2200 | 27% | 1 | loses its order |

Relaxed (Å):
Cl (-4.02, 4.27, 0.28); Cl (-2.05, -0.21, 1.02); Na (-3.19, 1.94, -0.01); Cl (1.71, -3.85, 2.69); Cl (0.71, -6.54, -0.06); Na (0.00, -5.87, 2.38); Na (-1.27, -4.92, -0.66); Cl (-2.02, -4.40, 1.75); Cl (0.25, -2.80, -1.18); Na (-0.44, -2.25, 1.74); Cl (2.20, 0.56, -2.30); Na (0.01, -0.01, -0.77); Cl (1.55, -0.18, 1.48); Cl (-0.56, 2.65, -0.54); Na (-0.30, 1.66, 2.06); Na (-1.60, 4.94, 0.81); Cl (-0.59, 3.95, 3.15); Cl (0.19, 6.87, 0.65); Na (0.58, 6.25, 3.28); Na (0.41, 9.17, 1.71); Cl (0.96, 8.65, 4.08); Na (2.21, -4.41, 0.12); Na (2.46, -1.99, -2.38); Cl (4.03, -2.53, -0.38); Na (3.42, -1.90, 2.24); Na (1.89, 3.06, -1.33); Na (3.86, 0.35, -0.08); Cl (5.27, -0.01, 2.36); Cl (4.06, 2.99, 0.04); Na (5.09, 2.79, 2.40); Na (6.98, 0.62, 4.17); Cl (6.75, 3.08, 4.31)


# Giraffe cut from silicon, H70Si59, heated, 1.5 ps at each temperature

| temperature (K) | bonds left from before heating | pieces | outcome |
| --- | --- | --- | --- |
| 300 | 100% | 1 | holds its shape |
| 700 | 100% | 1 | holds its shape |
| 1100 | 100% | 1 | holds its shape |
| 1600 | 100% | 1 | holds its shape |
| 2200 | 100% | 1 | holds its shape |


# Heart cut from different solids and heated, 1.5 ps at each temperature

| cut from | atoms | 300 K | 700 K | 1100 K | 1600 K | 2200 K |
| --- | --- | --- | --- | --- | --- | --- |
| potassium bromide | K14Br14 | bends but holds | bends but holds | rearranges | loses its order and draws into a ball | loses its order and draws into a ball |
| copper | Cu40 | bends but holds | bends but holds | rearranges | loses its order and draws into a ball | loses its order |
| zinc sulfide | Zn10S10 | bends but holds | bends but holds | bends but holds | bends but holds | rearranges |
| calcium oxide | Ca17O17 | bends but holds | bends but holds | bends but holds | bends but holds | bends but holds |
| germanium | Ge43H38 | holds its shape | holds its shape | holds its shape | holds its shape | holds its shape |
| lithium fluoride | Li16F16 | loses its shape without heat | loses its shape without heat | loses its shape without heat | loses its shape without heat | loses its shape without heat |
| gallium nitride | Ga11N11 | bends but holds | bends but holds | bends but holds | loses a piece | loses its order and sheds a piece |
| zinc oxide | Zn10O10 | bends but holds | bends but holds | bends but holds | bends but holds | rearranges |
| silicon carbide | C17H38Si17 | holds its shape | holds its shape | holds its shape | holds its shape | holds its shape |
| table salt | Na17Cl17 | bends but holds | bends but holds | rearranges | loses its order and sheds a piece | loses its order and sheds a piece |
| silicon | H44Si38 | holds its shape | holds its shape | holds its shape | holds its shape | holds its shape |
| gold | Au36 | loses its shape without heat | loses its shape without heat | loses its shape without heat | loses its shape without heat | loses its shape without heat |


# Stick-man cut from gold, Au30

Root-mean-square spreads of the atoms along three axes (Å): as cut 7.2 × 2.2 × 1.1, relaxed 3.1 × 2.0 × 1.7

Energy released: 20.8 eV, error not measured